# Enthalpies of isomers (computed, isolated molecules, 298.15 K)

## C6H12O2Si (±0.19 kcal/mol)

isomer	ΔH relative to the lowest isomer listed (kcal/mol)
C=CO[C@H](/C=C\[SiH3])OC	0.4
C=CO[C@H](/C=C/[SiH3])OC	0.0

## C12H17N3O3S2 (±0.3 kcal/mol)

isomer	ΔH relative to the lowest isomer listed (kcal/mol)
CS(=O)(=O)c1sncc1C(=O)N[C@H]1CC[C@H]2NCC[C@@H]21	11.2
CS(=O)(=O)c1sncc1C(=O)N[C@H]1CC[C@@H]2NCC[C@H]21	10.9
CS(=O)(=O)c1sncc1C(=O)N[C@H]1CC[C@@H]2NCC[C@@H]21	0.5
CS(=O)(=O)c1sncc1C(=O)N[C@H]1CC[C@H]2NCC[C@H]21	0.0

## C6H12ClNO (±0.19 kcal/mol)

isomer	ΔH relative to the lowest isomer listed (kcal/mol)
C/N=C(\CCO)CCCl	1.5
C/N=C(/CCO)CCCl	0.0

## C6H8F3NO2 (±0.2 kcal/mol)

isomer	ΔH relative to the lowest isomer listed (kcal/mol)
CC(=O)N/C=C/OCC(F)(F)F	2.8
CC(=O)N/C=C\OCC(F)(F)F	0.0

## C9H17N (±0.2 kcal/mol)

isomer	ΔH relative to the lowest isomer listed (kcal/mol)
CC(C)(C)/C=C(/N)C1CC1	3.2
CC(C)(C)/C=C(\N)C1CC1	0.0

## C13H11F3O2 (±0.8 kcal/mol)

isomer	ΔH relative to the lowest isomer listed (kcal/mol)
C=CCC(=O)CC(=O)c1ccc(C(F)(F)F)cc1	3.1
CC(=O)/C=C/C(=O)Cc1ccc(C(F)(F)F)cc1	0.0
C=CC(=O)CCC(=O)c1ccc(C(F)(F)F)cc1	0.0

## C9H13BO2 (±0.2 kcal/mol)

isomer	ΔH relative to the lowest isomer listed (kcal/mol)
C#C[C@H](C=C)C[C@H](C=C)B(O)O	0.0
C#C[C@H](C=C)C[C@@H](C=C)B(O)O	0.0

## C7H3NO2 (±0.5 kcal/mol)

isomer	ΔH relative to the lowest isomer listed (kcal/mol)
C#Cc1cc(C#N)oc1O	31.7
N#CC1=CC(=O)C=CC1=O	0.0